Conformers of O=C(O)[C@@]1(NC(Br)(Br)c2c[nH]c(S)n2)CS[C@H]2CC[C@H]21 (computed, isolated molecules, atoms numbered as in the SMILES, hydrogens last, ±0.4 kJ/mol)

conformer,shape,relative energy (kJ/mol)
1,O1-C2-O3-H21 4°; O1-C2-C4-N5 -148°; C2-C4-N5-C6 76°; C4-N5-C6-Br7 -37°; N5-C6-C9-C10 -156°; hydrogen bond N5-H···N14 2.08 Å,0.00
2,O1-C2-O3-H21 -172°; O1-C2-C4-N5 160°; C2-C4-N5-C6 -82°; C4-N5-C6-Br7 36°; N5-C6-C9-C10 134°; hydrogen bond O3-H···N5 2.06 Å,0.50
3,O1-C2-O3-H21 -3°; O1-C2-C4-N5 144°; C2-C4-N5-C6 -79°; C4-N5-C6-Br7 -80°; N5-C6-C9-C10 -16°,10.61
4,O1-C2-O3-H21 3°; O1-C2-C4-N5 -151°; C2-C4-N5-C6 85°; C4-N5-C6-Br7 -161°; N5-C6-C9-C10 -127°,12.09
5,O1-C2-O3-H21 2°; O1-C2-C4-N5 -38°; C2-C4-N5-C6 -85°; C4-N5-C6-Br7 40°; N5-C6-C9-C10 -28°,13.04